**Computed tautomeric equilibria (gas phase, 298.15 K, ±0.2 to 0.7 kcal/mol)**

{"tautomer_a": "O=C(O)C1CN=NN1", "tautomer_b": "OC(O)=C1CN=NN1", "delta_h_a_to_b_kcal_per_mol": 26.6, "delta_g_a_to_b_kcal_per_mol": 26.0}
{"tautomer_a": "O=C(O)C1CN=NN1", "tautomer_b": "O=C(O)C1CNN=N1", "delta_h_a_to_b_kcal_per_mol": 1.9, "delta_g_a_to_b_kcal_per_mol": 1.7}
{"tautomer_a": "O=C(O)C1CN=NN1", "tautomer_b": "OC(O)=C1CNN=N1", "delta_h_a_to_b_kcal_per_mol": 18.9, "delta_g_a_to_b_kcal_per_mol": 18.7}
{"tautomer_a": "O=C(O)C1CN=NN1", "tautomer_b": "O=C(O)C1=NNNC1", "delta_h_a_to_b_kcal_per_mol": 11.3, "delta_g_a_to_b_kcal_per_mol": 11.3}
{"tautomer_a": "O=[N+]([O-])Cn1cnnn1", "tautomer_b": "[O-][N+](O)=Cn1cnnn1", "delta_h_a_to_b_kcal_per_mol": 10.4, "delta_g_a_to_b_kcal_per_mol": 10.6}
{"tautomer_a": "N=CC(F)F", "tautomer_b": "NC=C(F)F", "delta_h_a_to_b_kcal_per_mol": 6.1, "delta_g_a_to_b_kcal_per_mol": 6.0}
{"tautomer_a": "COc1cc(O)cc(-c2ccccc2)n1", "tautomer_b": "COC1=NC(c2ccccc2)=CC(=O)C1", "delta_h_a_to_b_kcal_per_mol": 12.0, "delta_g_a_to_b_kcal_per_mol": 11.4}
{"tautomer_a": "COc1cc(O)cc(-c2ccccc2)n1", "tautomer_b": "COc1cc(=O)cc(-c2ccccc2)[nH]1", "delta_h_a_to_b_kcal_per_mol": 7.6, "delta_g_a_to_b_kcal_per_mol": 7.4}
{"tautomer_a": "CC(=O)NCOC(=O)c1cccc(N(C)C)c1", "tautomer_b": "C=C(O)NCOC(=O)c1cccc(N(C)C)c1", "delta_h_a_to_b_kcal_per_mol": 25.6, "delta_g_a_to_b_kcal_per_mol": 26.0}
{"tautomer_a": "CC(=O)NCOC(=O)c1cccc(N(C)C)c1", "tautomer_b": "CC(O)=NCOC(=O)c1cccc(N(C)C)c1", "delta_h_a_to_b_kcal_per_mol": 13.0, "delta_g_a_to_b_kcal_per_mol": 14.1}
{"tautomer_a": "O=C(O)CPC1CCC1", "tautomer_b": "OC(O)=CPC1CCC1", "delta_h_a_to_b_kcal_per_mol": 19.7, "delta_g_a_to_b_kcal_per_mol": 19.8}